**Reaction enthalpies from bond strengths (calculated, isolated molecules, 298.15 K, bond dissociation enthalpies in kJ/mol, from a machine-learned potential, ±2 kJ/mol)**

CC(=O)NC1CCCC(Cl)O1 + N -> NCl + CC(=O)NC1CCCCO1
Broken: Cl-C in CC(=O)NC1CCCC(Cl)O1 357.6, N-H in N 448.6
Formed: Cl-N in NCl 256.4, C-H in CC(=O)NC1CCCCO1 404.6
ΔH = 806.2 - 661.0 = 145.2 kJ/mol

NCc1ncc(C2CC2)cn1 + O -> NCO + c1ncc(C2CC2)cn1
Broken: C-C in NCc1ncc(C2CC2)cn1 397.5, O-H in O 496.4
Formed: C-O in NCO 386.6, C-H in c1ncc(C2CC2)cn1 457.2
ΔH = 893.9 - 843.8 = 50.1 kJ/mol